Conformers, calculated (gas phase, atoms numbered as in the SMILES, hydrogens last, from a machine-learned potential, ±0.4 kJ/mol):

NC[C@@H]1CC(=O)N(CO)C1:

conformer: shape | relative energy (kJ/mol)
1: H11-N1-C2-C3 -173°; N1-C2-C3-C4 177°; C5-N7-C8-O9 -66°; N7-C8-O9-H20 70° | 0.00
2: H11-N1-C2-C3 -176°; N1-C2-C3-C4 -66°; C5-N7-C8-O9 -67°; N7-C8-O9-H20 71° | 2.06
3: H11-N1-C2-C3 57°; N1-C2-C3-C4 179°; C5-N7-C8-O9 -68°; N7-C8-O9-H20 72° | 3.44
4: H11-N1-C2-C3 175°; N1-C2-C3-C4 -61°; C5-N7-C8-O9 74°; N7-C8-O9-H20 -68° | 6.11
5: H11-N1-C2-C3 -71°; N1-C2-C3-C4 -179°; C5-N7-C8-O9 69°; N7-C8-O9-H20 -67° | 6.23

NC[C@@H]1CC(=O)N(F)C1:

1: H10-N1-C2-C3 -173°; N1-C2-C3-C4 176° | 0.00
2: H10-N1-C2-C3 -166°; N1-C2-C3-C4 180° | 0.84
3: H10-N1-C2-C3 60°; N1-C2-C3-C4 -64° | 3.73
4: H10-N1-C2-C3 -84°; N1-C2-C3-C4 179° | 4.54
5: H10-N1-C2-C3 -62°; N1-C2-C3-C4 58° | 6.24

NC[C@@H]1CC(=O)N(O)C1:

1: H10-N1-C2-C3 -169°; N1-C2-C3-C4 -179°; C5-N7-O8-H17 -8°; hydrogen bond O8-H···O6 2.07 Å | 0.00
2: H10-N1-C2-C3 -174°; N1-C2-C3-C4 177°; C5-N7-O8-H17 9°; hydrogen bond O8-H···O6 2.07 Å | 0.04
3: H10-N1-C2-C3 61°; N1-C2-C3-C4 49°; C5-N7-O8-H17 -10°; hydrogen bond O8-H···O6 2.05 Å | 3.62
4: H10-N1-C2-C3 161°; N1-C2-C3-C4 -179°; C5-N7-O8-H17 -9°; hydrogen bond O8-H···O6 2.07 Å | 3.71
5: H10-N1-C2-C3 -63°; N1-C2-C3-C4 58°; C5-N7-O8-H17 -8°; hydrogen bond O8-H···O6 2.07 Å | 5.20

NC[C@@H]1CC(=O)N(S)C1:

1: H10-N1-C2-C3 70°; N1-C2-C3-C4 177°; C5-N7-S8-H17 -3° | 0.00
2: H10-N1-C2-C3 168°; N1-C2-C3-C4 -64°; C5-N7-S8-H17 5° | 1.18
3: H10-N1-C2-C3 -175°; N1-C2-C3-C4 -66°; C5-N7-S8-H17 -6° | 2.56
4: H10-N1-C2-C3 159°; N1-C2-C3-C4 179°; C5-N7-S8-H17 3° | 3.33
5: H10-N1-C2-C3 64°; N1-C2-C3-C4 51°; C5-N7-S8-H17 -1° | 3.92

NC[C@@H]1CC(=O)N(c2ccccc2)C1:

1: H15-N1-C2-C3 73°; N1-C2-C3-C4 178°; C5-N7-C8-C9 162° | 0.00
2: H15-N1-C2-C3 69°; N1-C2-C3-C4 176°; C5-N7-C8-C9 -161° | 1.14
3: H15-N1-C2-C3 170°; N1-C2-C3-C4 -64°; C5-N7-C8-C9 -21° | 2.91
4: H15-N1-C2-C3 67°; N1-C2-C3-C4 -67°; C5-N7-C8-C9 18° | 4.05
5: H15-N1-C2-C3 159°; N1-C2-C3-C4 178°; C5-N7-C8-C9 159° | 4.15

NC[C@@H]1CNC(=O)C1:

1: H9-N1-C2-C3 -72°; N1-C2-C3-C4 -65° | 0.00
2: H9-N1-C2-C3 175°; N1-C2-C3-C4 -59° | 0.83
3: H9-N1-C2-C3 -171°; N1-C2-C3-C4 179° | 3.18
4: H9-N1-C2-C3 67°; N1-C2-C3-C4 -179° | 4.12
5: H9-N1-C2-C3 60°; N1-C2-C3-C4 -61° | 4.65